## Reaction thermochemistry, calculated (gas phase, 298.15 K, from a machine-learned potential, ±0.7 kcal/mol)

| reaction | type | heat of reaction (kcal/mol) | ΔG (kcal/mol) | log10 K |
| --- | --- | --- | --- | --- |
| CC (ethane) + CCN1CCC(OC)CC1=O ⇌ COC1CCN(C(C)C)C(=O)C1 + C (methane) | reverse of the exchange of groups with methane | -3.8 | -2.6 | 1.9 |
| COC1CCN(C(C)CCl)C(=O)C1 + Cl (hydrogen chloride) ⇌ COC1CCN(C(C)C)C(=O)C1 + ClCl (chlorine) | reverse of the chlorination of a saturated carbon | 28.8 | 28.0 | -20.5 |
| COC1CCN(C(C)(C)Cl)C(=O)C1 + Cl (hydrogen chloride) ⇌ COC1CCN(C(C)C)C(=O)C1 + ClCl (chlorine) | reverse of the chlorination of a saturated carbon | 27.4 | 26.0 | -19.0 |
| O=C(CCl)Oc1ccccn1 + Cl (hydrogen chloride) ⇌ CC(=O)Oc1ccccn1 (2-acetoxypyridine) + ClCl (chlorine) | reverse of the chlorination of a saturated carbon | 22.7 | 21.9 | -16.0 |
| CC(=O)Oc1cc([N+](=O)[O-])ccn1 + O (water) ⇌ CC(=O)Oc1ccccn1 (2-acetoxypyridine) + O[N+](=O)[O-] (nitric acid) | reverse of the nitration of the aromatic ring with nitric acid | 27.2 | 25.8 | -18.9 |
| CC (ethane) + O=COc1ccccn1 ⇌ CC(=O)Oc1ccccn1 (2-acetoxypyridine) + C (methane) | reverse of the exchange of groups with methane | -9.6 | -9.2 | 6.8 |
| CC(=O)O (acetic acid) + Oc1ccccn1 (2-hydroxypyridine) ⇌ CC(=O)Oc1ccccn1 (2-acetoxypyridine) + O (water) | reverse of the hydrolysis of the C(=O)-O bond | 7.4 | 8.2 | -6.0 |
| CCC(N)=O + CCCN(C)C ⇌ CN(C)CCCCC(N)=O + C (methane) | reverse of the exchange of groups with methane | -4.8 | -0.4 | 0.3 |
| CN(C)CC(Cl)CCC(N)=O + Cl (hydrogen chloride) ⇌ CN(C)CCCCC(N)=O + ClCl (chlorine) | reverse of the chlorination of a saturated carbon | 31.8 | 32.2 | -23.6 |
| CN(C)CCCCC(=O)O + N (ammonia) ⇌ CN(C)CCCCC(N)=O + O (water) | reverse of the hydrolysis of the C(=O)-N bond | -1.5 | -0.8 | 0.6 |
| CN(C)CCCC(Cl)C(N)=O + Cl (hydrogen chloride) ⇌ CN(C)CCCCC(N)=O + ClCl (chlorine) | reverse of the chlorination of a saturated carbon | 29.0 | 29.0 | -21.3 |
| CC(=O)O (acetic acid) + NC1CC(S)C(=O)O1 ⇌ CC(=O)NC1CC(S)C(=O)O1 + O (water) | reverse of the hydrolysis of the C(=O)-N bond | -1.6 | -0.1 | 0.1 |
| CC (ethane) + O=CNC1CC(S)C(=O)O1 ⇌ CC(=O)NC1CC(S)C(=O)O1 + C (methane) | reverse of the exchange of groups with methane | -10.3 | -10.2 | 7.5 |
| CC(=O)NC1(Cl)CC(S)C(=O)O1 + Cl (hydrogen chloride) ⇌ CC(=O)NC1CC(S)C(=O)O1 + ClCl (chlorine) | reverse of the chlorination of a saturated carbon | 28.6 | 28.1 | -20.6 |
| O=C(CCl)NC1CC(S)C(=O)O1 + Cl (hydrogen chloride) ⇌ CC(=O)NC1CC(S)C(=O)O1 + ClCl (chlorine) | reverse of the chlorination of a saturated carbon | 25.4 | 24.1 | -17.6 |
| C=C(C)C=CC(C=NC)CC#N + O (water) ⇌ C=C(C)C=CC(C=O)CC#N + CN (methylamine) | reverse of the imine formation with methylamine | 6.1 | 4.6 | -3.4 |
| C=C(C)C=CC(CC#N)C(=O)O + O (water) ⇌ C=C(C)C=CC(C=O)CC#N + OO (hydrogen peroxide) | reverse of the oxidation of the C(=O)-H group with hydrogen peroxide | 87.2 | 85.8 | -62.9 |
| C=C(C)C1CC=CCC1C(C=O)CC#N ⇌ C=C(C)C=CC(C=O)CC#N + C=CC=C (1,3-butadiene) | reverse of the Diels-Alder reaction with 1,3-butadiene | 35.6 | 20.1 | -14.7 |
| C=C(C)C(O)CC(C=O)CC#N ⇌ C=C(C)C=CC(C=O)CC#N + O (water) | reverse of the addition of water to the C=C bond | 7.0 | -4.4 | 3.2 |
| COc1ccc(C2=NOCC2)c(Cl)c1 + Cl (hydrogen chloride) ⇌ COc1ccc(C2=NOCC2)cc1 + ClCl (chlorine) | reverse of the chlorination of the aromatic ring | 26.7 | 25.8 | -18.9 |
| COc1ccc(C2=NOCC2)cc1[N+](=O)[O-] + O (water) ⇌ COc1ccc(C2=NOCC2)cc1 + O[N+](=O)[O-] (nitric acid) | reverse of the nitration of the aromatic ring with nitric acid | 24.6 | 23.3 | -17.1 |
| COc1ccc(C2CCON2)cc1 ⇌ COc1ccc(C2=NOCC2)cc1 + [H][H] (hydrogen) | reverse of the hydrogenation of the C=N bond | 7.4 | -1.4 | 1.1 |
| COc1ccc(C2=NOCC2)c([N+](=O)[O-])c1 + O (water) ⇌ COc1ccc(C2=NOCC2)cc1 + O[N+](=O)[O-] (nitric acid) | reverse of the nitration of the aromatic ring with nitric acid | 25.4 | 23.5 | -17.3 |
| CC(C)C(Cl)C(=O)OCO + Cl (hydrogen chloride) ⇌ CC(C)CC(=O)OCO + ClCl (chlorine) | reverse of the chlorination of a saturated carbon | 26.2 | 25.5 | -18.7 |
| CCC(C)C + O=COCO ⇌ CC(C)CC(=O)OCO + C (methane) | reverse of the exchange of groups with methane | -10.9 | -8.8 | 6.5 |
| CC (ethane) + CCCC(=O)OCO ⇌ CC(C)CC(=O)OCO + C (methane) | reverse of the exchange of groups with methane | -4.4 | -3.3 | 2.4 |
| CC(C)(Cl)CC(=O)OCO + Cl (hydrogen chloride) ⇌ CC(C)CC(=O)OCO + ClCl (chlorine) | reverse of the chlorination of a saturated carbon | 31.5 | 30.4 | -22.3 |
| CP(C)(=O)c1cccc(CC2CC2Cl)c1 + Cl (hydrogen chloride) ⇌ CP(C)(=O)c1cccc(CC2CC2)c1 + ClCl (chlorine) | reverse of the chlorination of a saturated carbon | 28.5 | 27.4 | -20.1 |
| CC(C)Cc1cccc(P(C)(C)=O)c1 ⇌ CP(C)(=O)c1cccc(CC2CC2)c1 + [H][H] (hydrogen) | reverse of the opening of the three-membered ring with hydrogen | 38.3 | 30.3 | -22.2 |
| CP(C)(=O)c1cc(CC2CC2)ccc1[N+](=O)[O-] + O (water) ⇌ CP(C)(=O)c1cccc(CC2CC2)c1 + O[N+](=O)[O-] (nitric acid) | reverse of the nitration of the aromatic ring with nitric acid | 27.5 | 25.7 | -18.9 |
| CP(C)(=O)c1ccc([N+](=O)[O-])c(CC2CC2)c1 + O (water) ⇌ CP(C)(=O)c1cccc(CC2CC2)c1 + O[N+](=O)[O-] (nitric acid) | reverse of the nitration of the aromatic ring with nitric acid | 27.7 | 26.0 | -19.0 |